**Reaction energies (calculated, isolated molecules, 298.15 K, ±3 kJ/mol)**

reaction: type; heat of reaction (kJ/mol)
Cc1ncc(O)cn1 + fluoroform, FC(F)F -> Oc1cnc(C(F)(F)F)nc1 + methane, C: reverse of the exchange of groups with methane; 2.0
Oc1cnc(C(F)(F)F)nc1Cl + hydrogen chloride, Cl -> Oc1cnc(C(F)(F)F)nc1 + chlorine, ClCl: reverse of the chlorination of the aromatic ring; 132.8
O=[N+]([O-])c1nc(C(F)(F)F)ncc1O + water, O -> Oc1cnc(C(F)(F)F)nc1 + nitric acid, O[N+](=O)[O-]: reverse of the nitration of the aromatic ring with nitric acid; 119.9